# Electron affinities of radicals, calculated (gas phase, 298.15 K, machine-learned potential, ±0.6 kcal/mol)

| radical | anion | electron affinity (kcal/mol) |
| --- | --- | --- |
| CC[CH]C(=O)c1cccc(C(C)=O)c1 | CC[CH-]C(=O)c1cccc(C(C)=O)c1 | 51.4 |
| [CH2]C(=O)c1cccc(C(=O)CCC)c1 | [CH2-]C(=O)c1cccc(C(=O)CCC)c1 | 53.6 |
| CP(C)CC(=N[O])c1ccc(C(F)(F)F)cc1 | CP(C)CC(=N[O-])c1ccc(C(F)(F)F)cc1 | 56.5 |